## Conformers, calculated (gas phase, atoms numbered as in the SMILES, hydrogens last, from a machine-learned potential, ±0.1 kcal/mol)

### COCCN(C)/C=C\c1ccc(F)cc1

{"conformer": "1", "shape": "C1-O2-C3-C4 -176°; O2-C3-C4-N5 61°; C3-C4-N5-C6 -91°; C4-N5-C7-C8 -148°; C7-C8-C9-C10 40°", "delta_e_kcal_per_mol": 0.00}
{"conformer": "2", "shape": "C1-O2-C3-C4 -176°; O2-C3-C4-N5 60°; C3-C4-N5-C6 -93°; C4-N5-C7-C8 37°; C7-C8-C9-C10 -143°", "delta_e_kcal_per_mol": 0.26}
{"conformer": "3", "shape": "C1-O2-C3-C4 69°; O2-C3-C4-N5 52°; C3-C4-N5-C6 64°; C4-N5-C7-C8 149°; C7-C8-C9-C10 -43°", "delta_e_kcal_per_mol": 1.12}
{"conformer": "4", "shape": "C1-O2-C3-C4 178°; O2-C3-C4-N5 -75°; C3-C4-N5-C6 -157°; C4-N5-C7-C8 -172°; C7-C8-C9-C10 24°", "delta_e_kcal_per_mol": 1.26}
{"conformer": "5", "shape": "C1-O2-C3-C4 -177°; O2-C3-C4-N5 67°; C3-C4-N5-C6 -79°; C4-N5-C7-C8 -178°; C7-C8-C9-C10 142°", "delta_e_kcal_per_mol": 1.52}

### CC(C)(C)[C@H]1CC[C@H](Br)C1=O

{"conformer": "1", "shape": "C1-C2-C5-C6 -73°", "delta_e_kcal_per_mol": 0.00}
{"conformer": "2", "shape": "C1-C2-C5-C6 -59°", "delta_e_kcal_per_mol": 0.46}